Torsional profiles, computed (isolated molecules, the rest relaxed at each angle, atoms numbered as in the SMILES, hydrogens last, ±0.4 kJ/mol)

Nc1ccc([C@@H]2CCO2)cc1:

C4-C5-C6-C7 angle (degrees)	torsional energy (kJ/mol)
0	7.6
30	4.0
60	0.0
90	0.9
120	3.4
150	5.9
180	7.9
210	4.0
240	0.5
270	1.0
300	3.6
330	5.9

COC(=O)c1ccnc(F)n1:

C1-O2-C3-O4 angle (degrees)	torsional energy (kJ/mol)
0	0.0
30	12.4
60	37.4
90	49.1
120	44.3
150	34.2
180	36.7
210	34.2
240	44.3
270	49.1
300	37.4
330	12.4

Nc1ccc(C2=NCCO2)cc1:

C4-C5-C6-N7 angle (degrees)	torsional energy (kJ/mol)
0	0.0
30	4.6
60	17.6
90	26.7
120	17.2
150	4.4
180	0.0
210	4.4
240	17.2
270	26.7
300	17.6
330	4.6